# Isomers, calculated (gas phase, 298.15 K)

## C9H10O2S (±0.2 kcal/mol)

| isomer | relative enthalpy (kcal/mol) |
| --- | --- |
| COC(=O)[C@@H]1C[C@@H]1c1cccs1 | 1.5 |
| COC(=O)[C@@H]1C[C@H]1c1cccs1 | 0.0 |

## C10H13N2O3PS (±0.3 kcal/mol)

| isomer | relative enthalpy (kcal/mol) |
| --- | --- |
| CSC[P@@](C[N+](=O)[O-])/C(=N\O)c1ccccc1 | 1.4 |
| CSC[P@@](C[N+](=O)[O-])/C(=N/O)c1ccccc1 | 0.0 |

## C14H16O3 (±0.7 kcal/mol)

| isomer | relative enthalpy (kcal/mol) |
| --- | --- |
| O=C(/C=C/Oc1ccccc1)OCC1CCC1 | 36.3 |
| C=C[C@@H](OC(=O)CC(=C)C)Oc1ccccc1 | 29.3 |
| CC(=O)Oc1cc2ccc(C(C)(C)C)cc2o1 | 0.0 |

## C6H9FO3 (±0.2 kcal/mol)

| isomer | relative enthalpy (kcal/mol) |
| --- | --- |
| COC(=O)[C@@H]1C[C@H](F)CO1 | 0.0 |
| COC(=O)[C@@H]1C[C@@H](F)CO1 | 0.0 |

## C13H15ClN8O2 (±1 kcal/mol)

| isomer | relative enthalpy (kcal/mol) |
| --- | --- |
| CO/N=C/c1cc(C(N)=O)c(N(c2ncnnc2Cl)C(C)C)nn1 | 70.9 |
| O=C(N[C@@H]1CC[C@H](Cl)CN1C(=O)Nc1ccnnc1)c1c[nH]nn1 | 0.0 |

## C10H10BClO4 (±0.7 kcal/mol)

| isomer | relative enthalpy (kcal/mol) |
| --- | --- |
| O=C1OC[C@@H](B(O)O)[C@@H]1c1ccc(Cl)cc1 | 4.9 |
| O=C1OC[C@@H](c2ccc(Cl)cc2)[C@@H]1B(O)O | 0.0 |